# Conformers, computed (gas phase, atoms numbered as in the SMILES, hydrogens last, machine-learned potential, ±0.004 eV)

## C[C@@](CCO)(CNC(=O)c1cccnn1)c1ccccc1

{"conformer": "1", "shape": "C1-C2-C3-C4 178°; C2-C3-C4-O5 -76°; C3-C4-O5-H29 -174°; C1-C2-C6-N7 -67°; C2-C6-N7-C8 104°; hydrogen bond N7-H···O5 2.27 Å", "relative_energy_ev": 0.000}
{"conformer": "2", "shape": "C1-C2-C3-C4 -63°; C2-C3-C4-O5 -75°; C3-C4-O5-H29 58°; C1-C2-C6-N7 65°; C2-C6-N7-C8 -106°", "relative_energy_ev": 0.014}
{"conformer": "3", "shape": "C1-C2-C3-C4 -66°; C2-C3-C4-O5 -176°; C3-C4-O5-H29 -65°; C1-C2-C6-N7 64°; C2-C6-N7-C8 -104°", "relative_energy_ev": 0.036}
{"conformer": "4", "shape": "C1-C2-C3-C4 45°; C2-C3-C4-O5 63°; C3-C4-O5-H29 172°; C1-C2-C6-N7 69°; C2-C6-N7-C8 114°", "relative_energy_ev": 0.096}
{"conformer": "5", "shape": "C1-C2-C3-C4 49°; C2-C3-C4-O5 64°; C3-C4-O5-H29 65°; C1-C2-C6-N7 69°; C2-C6-N7-C8 115°", "relative_energy_ev": 0.103}

## NCC(CN)c1ccccc1

{"conformer": "1", "shape": "H12-N1-C2-C3 -179°; N1-C2-C3-C4 173°; C2-C3-C4-N5 -179°; C3-C4-N5-H19 -58°; C2-C3-C6-C7 -66°", "relative_energy_ev": 0.000}
{"conformer": "2", "shape": "H12-N1-C2-C3 67°; N1-C2-C3-C4 62°; C2-C3-C4-N5 -174°; C3-C4-N5-H19 -66°; C2-C3-C6-C7 118°", "relative_energy_ev": 0.028}
{"conformer": "3", "shape": "H12-N1-C2-C3 -71°; N1-C2-C3-C4 -65°; C2-C3-C4-N5 -172°; C3-C4-N5-H19 180°; C2-C3-C6-C7 -83°", "relative_energy_ev": 0.039}
{"conformer": "4", "shape": "H12-N1-C2-C3 78°; N1-C2-C3-C4 -45°; C2-C3-C4-N5 -50°; C3-C4-N5-H19 -63°; C2-C3-C6-C7 -58°", "relative_energy_ev": 0.044}
{"conformer": "5", "shape": "H12-N1-C2-C3 174°; N1-C2-C3-C4 76°; C2-C3-C4-N5 -60°; C3-C4-N5-H19 -62°; C2-C3-C6-C7 119°; hydrogen bond N1-H···N5 2.25 Å", "relative_energy_ev": 0.044}

## Nc1ccc([C@@H]2CCC=C[C@H]2F)cc1

{"conformer": "1", "shape": "H15-N1-C2-C3 156°; C4-C5-C6-C7 55°", "relative_energy_ev": 0.000}
{"conformer": "2", "shape": "H15-N1-C2-C3 156°; C4-C5-C6-C7 94°", "relative_energy_ev": 0.018}

## C=C[C@@H](OC/C=C/CCl)C1CCC1

{"conformer": "1", "shape": "C1-C2-C3-O4 125°; C2-C3-O4-C5 -67°; C3-O4-C5-C6 -66°; O4-C5-C6-C7 120°; C6-C7-C8-Cl9 115°", "relative_energy_ev": 0.000}
{"conformer": "2", "shape": "C1-C2-C3-O4 -13°; C2-C3-O4-C5 -80°; C3-O4-C5-C6 169°; O4-C5-C6-C7 -5°; C6-C7-C8-Cl9 116°", "relative_energy_ev": 0.037}
{"conformer": "3", "shape": "C1-C2-C3-O4 124°; C2-C3-O4-C5 -70°; C3-O4-C5-C6 -174°; O4-C5-C6-C7 -128°; C6-C7-C8-Cl9 117°", "relative_energy_ev": 0.046}
{"conformer": "4", "shape": "C1-C2-C3-O4 -12°; C2-C3-O4-C5 -80°; C3-O4-C5-C6 169°; O4-C5-C6-C7 -4°; C6-C7-C8-Cl9 115°", "relative_energy_ev": 0.061}
{"conformer": "5", "shape": "C1-C2-C3-O4 -13°; C2-C3-O4-C5 -81°; C3-O4-C5-C6 175°; O4-C5-C6-C7 -129°; C6-C7-C8-Cl9 114°", "relative_energy_ev": 0.063}